## Heats of reaction (computed, gas phase, 298.15 K, machine-learned potential, ±0.7 kcal/mol)

reaction: ΔH (kcal/mol) | Gibbs energy of reaction (kcal/mol)
CC#CC(O)C#N + butane, CCCC → CC#CC(O)(C#N)CCC + methane, C: -8.4 | -6.5
CC#CC(O)(C#N)C(Cl)CC + hydrogen chloride, Cl → CC#CC(O)(C#N)CCC + chlorine, ClCl: 29.0 | 27.9
OCN1C=CNC(Cl)C1 → OCN1C=CNC=C1 + hydrogen chloride, Cl: 16.2 | 4.9
OCN1C=CNCC1O → OCN1C=CNC=C1 + water, O: 16.7 | 4.0
NC(=O)c1ccc2c(F)c[nH]c2c1 → N#Cc1ccc2c(F)c[nH]c2c1 + water, O: 17.7 | 6.4
N#Cc1cc2[nH]cc(F)c2cc1[N+](=O)[O-] + water, O → N#Cc1ccc2c(F)c[nH]c2c1 + nitric acid, O[N+](=O)[O-]: 24.1 | 22.6
CC(=O)NCC(OC(C)=O)C(=O)NCCCBr → C=CCNC(=O)C(CNC(C)=O)OC(C)=O + hydrogen bromide, Br: 18.3 | 6.6
C=CCNC(=O)C(CNC(=O)CCl)OC(C)=O + hydrogen chloride, Cl → C=CCNC(=O)C(CNC(C)=O)OC(C)=O + chlorine, ClCl: 25.2 | 23.8
CCCS(C)=O + chloromethane, CCl → CS(=O)CCCCl + methane, C: -5.0 | -3.3
CS(=O)CCCO + hydrogen chloride, Cl → CS(=O)CCCCl + water, O: -3.1 | -4.9
CC(=O)OCNC(=O)OCC(C)Cl → C=CCOC(=O)NCOC(C)=O + hydrogen chloride, Cl: 17.9 | 7.1
CC(=O)OCNC(=O)OCCCCl → C=CCOC(=O)NCOC(C)=O + hydrogen chloride, Cl: 16.1 | 5.1
N#CCNc1cc(Cl)cc([N+](=O)[O-])c1 + hydrogen chloride, Cl → N#CCNc1cccc([N+](=O)[O-])c1 + chlorine, ClCl: 27.9 | 27.3
N#CCNc1cc([N+](=O)[O-])cc([N+](=O)[O-])c1 + water, O → N#CCNc1cccc([N+](=O)[O-])c1 + nitric acid, O[N+](=O)[O-]: 27.4 | 25.9
O=Cc1cccnc1S(=O)(=O)CCl + hydrogen chloride, Cl → CS(=O)(=O)c1ncccc1C=O + chlorine, ClCl: 21.7 | 21.1
COC(O)c1cccnc1S(C)(=O)=O → CS(=O)(=O)c1ncccc1C=O + methanol, CO: 12.6 | -0.8
C=CCCCSC + hydrogen chloride, Cl → CSCCCCCCl: -14.4 | -3.5
CCCCCCl + dimethyl sulfide, CSC → CSCCCCCCl + methane, C: -2.9 | -0.6
CSc1nc(C(F)(F)F)[nH]c1[N+](=O)[O-] + water, O → CSc1c[nH]c(C(F)(F)F)n1 + nitric acid, O[N+](=O)[O-]: 27.6 | 25.7
CSc1c[nH]c(C)n1 + fluoroform, FC(F)F → CSc1c[nH]c(C(F)(F)F)n1 + methane, C: 0.0 | 2.5
COC(=O)N1CC(C(C)CCl)CC1=O + hydrogen chloride, Cl → COC(=O)N1CC(C(C)C)CC1=O + chlorine, ClCl: 28.4 | 27.6
ethane, CC + CCC1CC(=O)N(C(=O)OC)C1 → COC(=O)N1CC(C(C)C)CC1=O + methane, C: -4.5 | -3.3
COP(=O)(O)OC + CSCO → COP(=O)(OC)OCSC + water, O: -1.0 | 0.8
COP(=O)(OC)OCS(C)=O + water, O → COP(=O)(OC)OCSC + hydrogen peroxide, OO: 50.1 | 48.2